# Deprotonation enthalpy by substituent, computed (gas phase, 298.15 K, from a machine-learned potential, ±1.9 kJ/mol)

substituent: molecule | product | deprotonation enthalpy (kJ/mol)
nitro: N#CCC(=O)NC[N+](=O)[O-] | N#CCC(=O)[N-]C[N+](=O)[O-] | 1390.1
carbamoyl: N#CCC(=O)NCC(N)=O | N#CCC(=O)[N-]CC(N)=O | 1405.0
trifluoromethyl: N#CCC(=O)NCC(F)(F)F | N#CCC(=O)[N-]CC(F)(F)F | 1407.2
fluoro: N#CCC(=O)NCF | N#CCC(=O)[N-]CF | 1425.9
hydroxy: N#CCC(=O)NCO | N#CCC(=O)[N-]CO | 1428.4
acetoxy: CC(=O)OCNC(=O)CC#N | CC(=O)OC[N-]C(=O)CC#N | 1431.9
methoxy: COCNC(=O)CC#N | COC[N-]C(=O)CC#N | 1442.2
vinyl: C=CCNC(=O)CC#N | C=CC[N-]C(=O)CC#N | 1447.9
dimethylamino: CN(C)CNC(=O)CC#N | CN(C)C[N-]C(=O)CC#N | 1449.1
tert-butyl: CC(C)(C)CNC(=O)CC#N | CC(C)(C)C[N-]C(=O)CC#N | 1451.8
methyl: CCNC(=O)CC#N | CC[N-]C(=O)CC#N | 1459.2
H: CNC(=O)CC#N | C[N-]C(=O)CC#N | 1461.1